Computed acidities (isolated molecules, 298.15 K, from a machine-learned potential, ±0.5 kcal/mol)

C#CCC(=N)O

| ion formed | atom | deprotonation enthalpy (kcal/mol) |
| --- | --- | --- |
| C#CCC(=N)[O-] | O | 346.7 |
| [C-]#CCC(=N)O | C | 365.4 |

C#CCC(=N)S

| ion formed | atom | deprotonation enthalpy (kcal/mol) |
| --- | --- | --- |
| C#CCC(=N)[S-] | S | 334.5 |
| [C-]#CCC(=N)S | C | 367.5 |

C#CCC(=N)c1ccc(C)cc1

| ion formed | atom | deprotonation enthalpy (kcal/mol) |
| --- | --- | --- |
| [C-]#CCC(=N)c1ccc(C)cc1 | C | 370.6 |

C#CCCC(=N)NC(C)=O

| ion formed | atom | deprotonation enthalpy (kcal/mol) |
| --- | --- | --- |
| C#CCCC(=N)[N-]C(C)=O | N | 343.0 |
| [C-]#CCCC(=N)NC(C)=O | C | 359.2 |
| C#CCCC(=N)NC([CH2-])=O | C | 361.5 |